# Enthalpies of homolysis (computed, gas phase, 298.15 K, ±1.8 kJ/mol)

## CN(C)C(F)Cl

{"bond": "C-F", "radicals_formed": "CN(C)[CH]Cl + [F] (fluorine atom)", "enthalpy_of_homolysis_kj_per_mol": 470.3}
{"bond": "C-H", "radicals_formed": "CN(C)[C](F)Cl + [H] (hydrogen atom)", "enthalpy_of_homolysis_kj_per_mol": 412.4}
{"bond": "C-H", "radicals_formed": "[CH2]N(C)C(F)Cl + [H] (hydrogen atom)", "enthalpy_of_homolysis_kj_per_mol": 398.1}
{"bond": "C-N", "radicals_formed": "C[N]C + F[CH]Cl", "enthalpy_of_homolysis_kj_per_mol": 370.5}
{"bond": "C-Cl", "radicals_formed": "CN(C)[CH]F + [Cl] (chlorine atom)", "enthalpy_of_homolysis_kj_per_mol": 354.0}
{"bond": "C-N", "radicals_formed": "[CH3] (methyl radical) + C[N]C(F)Cl", "enthalpy_of_homolysis_kj_per_mol": 353.1}

## CP(C)C(F)Cl

{"bond": "C-F", "radicals_formed": "CP(C)[CH]Cl + [F] (fluorine atom)", "enthalpy_of_homolysis_kj_per_mol": 439.7}
{"bond": "C-H", "radicals_formed": "[CH2]P(C)C(F)Cl + [H] (hydrogen atom)", "enthalpy_of_homolysis_kj_per_mol": 414.0}
{"bond": "C-H", "radicals_formed": "CP(C)[C](F)Cl + [H] (hydrogen atom)", "enthalpy_of_homolysis_kj_per_mol": 392.8}
{"bond": "C-Cl", "radicals_formed": "CP(C)[CH]F + [Cl] (chlorine atom)", "enthalpy_of_homolysis_kj_per_mol": 339.9}
{"bond": "C-P", "radicals_formed": "[CH3] (methyl radical) + C[P]C(F)Cl", "enthalpy_of_homolysis_kj_per_mol": 315.7}
{"bond": "C-P", "radicals_formed": "C[P]C + F[CH]Cl", "enthalpy_of_homolysis_kj_per_mol": 297.8}

## CSC(F)Cl

{"bond": "C-F", "radicals_formed": "CS[CH]Cl + [F] (fluorine atom)", "enthalpy_of_homolysis_kj_per_mol": 436.9}
{"bond": "C-H", "radicals_formed": "[CH2]SC(F)Cl + [H] (hydrogen atom)", "enthalpy_of_homolysis_kj_per_mol": 403.5}
{"bond": "C-H", "radicals_formed": "CS[C](F)Cl + [H] (hydrogen atom)", "enthalpy_of_homolysis_kj_per_mol": 396.7}
{"bond": "C-Cl", "radicals_formed": "CS[CH]F + [Cl] (chlorine atom)", "enthalpy_of_homolysis_kj_per_mol": 330.7}
{"bond": "C-S", "radicals_formed": "[CH3] (methyl radical) + FC([S])Cl", "enthalpy_of_homolysis_kj_per_mol": 320.7}
{"bond": "C-S", "radicals_formed": "C[S] + F[CH]Cl", "enthalpy_of_homolysis_kj_per_mol": 300.9}

## FC(Cl)C1CCC1

{"bond": "C-F", "radicals_formed": "[F] (fluorine atom) + Cl[CH]C1CCC1", "enthalpy_of_homolysis_kj_per_mol": 464.4}
{"bond": "C-H", "radicals_formed": "FC(Cl)C1[CH]CC1 + [H] (hydrogen atom)", "enthalpy_of_homolysis_kj_per_mol": 421.2}
{"bond": "C-H", "radicals_formed": "FC(Cl)C1C[CH]C1 + [H] (hydrogen atom)", "enthalpy_of_homolysis_kj_per_mol": 419.3}
{"bond": "C-H", "radicals_formed": "FC(Cl)[C]1CCC1 + [H] (hydrogen atom)", "enthalpy_of_homolysis_kj_per_mol": 413.4}
{"bond": "C-H", "radicals_formed": "F[C](Cl)C1CCC1 + [H] (hydrogen atom)", "enthalpy_of_homolysis_kj_per_mol": 408.4}
{"bond": "C-C", "radicals_formed": "F[CH]Cl + [CH]1CCC1", "enthalpy_of_homolysis_kj_per_mol": 392.3}
{"bond": "C-Cl", "radicals_formed": "F[CH]C1CCC1 + [Cl] (chlorine atom)", "enthalpy_of_homolysis_kj_per_mol": 356.4}

## FC(Cl)Cl

{"bond": "C-F", "radicals_formed": "[F] (fluorine atom) + Cl[CH]Cl", "enthalpy_of_homolysis_kj_per_mol": 453.1}
{"bond": "C-H", "radicals_formed": "F[C](Cl)Cl + [H] (hydrogen atom)", "enthalpy_of_homolysis_kj_per_mol": 407.5}
{"bond": "C-Cl", "radicals_formed": "F[CH]Cl + [Cl] (chlorine atom)", "enthalpy_of_homolysis_kj_per_mol": 337.0}

## FC(Cl)c1cccs1

{"bond": "C-H", "radicals_formed": "FC(Cl)c1cc[c]s1 + [H] (hydrogen atom)", "enthalpy_of_homolysis_kj_per_mol": 492.9}
{"bond": "C-H", "radicals_formed": "FC(Cl)c1c[c]cs1 + [H] (hydrogen atom)", "enthalpy_of_homolysis_kj_per_mol": 485.6}
{"bond": "C-H", "radicals_formed": "FC(Cl)c1[c]ccs1 + [H] (hydrogen atom)", "enthalpy_of_homolysis_kj_per_mol": 485.4}
{"bond": "C-C", "radicals_formed": "F[CH]Cl + [c]1cccs1", "enthalpy_of_homolysis_kj_per_mol": 445.6}
{"bond": "C-F", "radicals_formed": "[F] (fluorine atom) + Cl[CH]c1cccs1", "enthalpy_of_homolysis_kj_per_mol": 402.5}
{"bond": "C-H", "radicals_formed": "F[C](Cl)c1cccs1 + [H] (hydrogen atom)", "enthalpy_of_homolysis_kj_per_mol": 363.8}
{"bond": "C-Cl", "radicals_formed": "F[CH]c1cccs1 + [Cl] (chlorine atom)", "enthalpy_of_homolysis_kj_per_mol": 294.2}

## FC(F)C(F)Cl

{"bond": "C-F", "radicals_formed": "[F] (fluorine atom) + F[CH]C(F)Cl", "enthalpy_of_homolysis_kj_per_mol": 492.0}
{"bond": "C-F", "radicals_formed": "FC(F)[CH]Cl + [F] (fluorine atom)", "enthalpy_of_homolysis_kj_per_mol": 453.6}
{"bond": "C-H", "radicals_formed": "F[C](F)C(F)Cl + [H] (hydrogen atom)", "enthalpy_of_homolysis_kj_per_mol": 424.2}
{"bond": "C-H", "radicals_formed": "F[C](Cl)C(F)F + [H] (hydrogen atom)", "enthalpy_of_homolysis_kj_per_mol": 413.0}
{"bond": "C-C", "radicals_formed": "F[CH]F + F[CH]Cl", "enthalpy_of_homolysis_kj_per_mol": 376.4}
{"bond": "C-Cl", "radicals_formed": "F[CH]C(F)F + [Cl] (chlorine atom)", "enthalpy_of_homolysis_kj_per_mol": 348.4}

## FC(F)Cl

{"bond": "C-F", "radicals_formed": "[F] (fluorine atom) + F[CH]Cl", "enthalpy_of_homolysis_kj_per_mol": 495.0}
{"bond": "C-H", "radicals_formed": "F[C](F)Cl + [H] (hydrogen atom)", "enthalpy_of_homolysis_kj_per_mol": 425.4}
{"bond": "C-Cl", "radicals_formed": "F[CH]F + [Cl] (chlorine atom)", "enthalpy_of_homolysis_kj_per_mol": 360.9}